Bonds broken and formed, computed (gas phase, 298.15 K, bond dissociation enthalpies in kJ/mol, ±1.9 kJ/mol)

CC(=S)OC[N+](=O)[O-] + hydrogen chloride, Cl → O=[N+]([O-])CCl + CC(O)=S: ΔH 11.8 kJ/mol
  broken: C-O in CC(=S)OC[N+](=O)[O-] 257.4, Cl-H in hydrogen chloride, Cl 431.1
  formed: C-Cl in O=[N+]([O-])CCl 322.9, O-H in CC(O)=S 353.8

C=C(C)CCO + water, O → C=C(C)CC(O)O + hydrogen, [H][H]: ΔH 40.3 kJ/mol
  broken: C-H in C=C(C)CCO 394.7, O-H in water, O 496.4
  formed: C-O in C=C(C)CC(O)O 415.4, H-H in hydrogen, [H][H] 435.4